## Computed geometry (gas phase, Å, at the energy minimum)

30
C11H17NO
H 2.13 1.30 2.32
C -1.73 -3.08 -2.39
H 1.62 3.42 -0.74
C -1.10 0.31 -0.98
C 1.08 1.56 2.14
H -1.93 -0.02 -1.62
H 1.48 4.02 0.92
H 0.29 -1.73 -1.46
C -0.58 2.28 0.46
C -1.59 -2.69 -1.13
H -0.97 -2.86 -3.13
H 1.14 1.10 0.06
N 2.54 -1.46 1.14
C 0.34 -2.70 0.46
C 1.74 3.15 0.31
H -0.23 0.46 -1.63
C -1.45 1.57 -0.26
H -0.94 3.17 0.97
O -0.78 -0.70 -0.03
H -2.48 1.90 -0.31
C 0.86 1.96 0.68
C -0.40 -1.92 -0.63
H 2.79 2.92 0.48
H 0.47 0.70 2.40
H -2.59 -3.64 -2.72
H -2.36 -2.90 -0.39
H 0.81 2.39 2.80
C 1.56 -2.01 0.86
H 0.59 -3.70 0.10
H -0.31 -2.81 1.33
SMILES: C=C[C@H](CC#N)OC/C=C\C(C)C

21
C9H8N2O2
C -0.01 -0.40 0.05
H 1.23 1.37 0.10
C -0.56 1.18 -1.74
O -2.43 0.43 -3.05
H 0.04 -2.82 2.44
H -0.77 1.98 -1.03
C 1.59 0.13 1.80
C 1.91 -1.38 3.70
C 1.26 -1.05 2.47
C 0.96 0.46 0.60
N -0.62 -0.12 -1.14
H 0.42 1.39 -2.18
O -1.48 2.41 -3.52
H -1.07 -2.25 0.32
N 2.44 -1.64 4.70
H 2.33 0.79 2.21
C -1.60 1.26 -2.83
C -0.32 -1.59 0.74
C 0.30 -1.90 1.93
H -1.44 -0.65 -1.38
H -2.18 2.41 -4.18
SMILES: N#Cc1ccc(NCC(=O)O)cc1